Electron affinities of radicals (calculated, gas phase, 298.15 K, ±1.8 kJ/mol)

radical,anion,electron affinity (kJ/mol)
[NH]C(CCl)Cc1ccccc1,[NH-]C(CCl)Cc1ccccc1,155
[NH]C(CCl)CCO,[NH-]C(CCl)CCO,180
NC(CCl)CC[O],NC(CCl)CC[O-],225